## Conformers, computed (isolated molecules, atoms numbered as in the SMILES, hydrogens last, ±0.4 kJ/mol)

### C[Si](C)(C)[C@@H]1CCC[C@@](Cl)([C@H](N)Nc2ccccc2)N1

conformer,shape,relative energy (kJ/mol)
1,C1-Si2-C5-C6 162°; C8-C9-C11-N12 -177°; C9-C11-N12-H38 72°; C9-C11-N13-C14 -173°; C11-N13-C14-C15 22°; Si2 on C5 axial; Cl10 on C9 axial; C11 on C9 equatorial,0.00
2,C1-Si2-C5-C6 161°; C8-C9-C11-N12 -47°; C9-C11-N12-H38 -51°; C9-C11-N13-C14 -164°; C11-N13-C14-C15 -166°,5.35
3,C1-Si2-C5-C6 -71°; C8-C9-C11-N12 -45°; C9-C11-N12-H38 -65°; C9-C11-N13-C14 -170°; C11-N13-C14-C15 35°,10.95
4,C1-Si2-C5-C6 53°; C8-C9-C11-N12 -51°; C9-C11-N12-H38 -63°; C9-C11-N13-C14 -169°; C11-N13-C14-C15 27°; Si2 on C5 equatorial; Cl10 on C9 equatorial; C11 on C9 axial,12.46
5,C1-Si2-C5-C6 175°; C8-C9-C11-N12 -179°; C9-C11-N12-H38 72°; C9-C11-N13-C14 -174°; C11-N13-C14-C15 -156°,14.13

### C[Si](C)(C)[C@@H]1CCC[C@](Cl)([C@@H](N)Nc2ccccc2)N1

conformer,shape,relative energy (kJ/mol)
1,C1-Si2-C5-C6 -68°; C8-C9-C11-N12 178°; C9-C11-N12-H38 -72°; C9-C11-N13-C14 175°; C11-N13-C14-C15 -25°; Si2 on C5 equatorial; Cl10 on C9 axial; C11 on C9 equatorial,0.00
2,C1-Si2-C5-C6 174°; C8-C9-C11-N12 52°; C9-C11-N12-H38 53°; C9-C11-N13-C14 165°; C11-N13-C14-C15 -18°; Si2 on C5 equatorial; Cl10 on C9 axial; C11 on C9 equatorial,6.90
3,C1-Si2-C5-C6 -68°; C8-C9-C11-N12 63°; C9-C11-N12-H38 33°; C9-C11-N13-C14 114°; C11-N13-C14-C15 -37°; Si2 on C5 equatorial; Cl10 on C9 axial; C11 on C9 equatorial,8.42
4,C1-Si2-C5-C6 -66°; C8-C9-C11-N12 53°; C9-C11-N12-H38 175°; C9-C11-N13-C14 165°; C11-N13-C14-C15 138°; Si2 on C5 equatorial; Cl10 on C9 axial; C11 on C9 equatorial,14.33
5,C1-Si2-C5-C6 -64°; C8-C9-C11-N12 52°; C9-C11-N12-H38 -67°; C9-C11-N13-C14 80°; C11-N13-C14-C15 -148°; Si2 on C5 equatorial; Cl10 on C9 axial; C11 on C9 equatorial,14.33

### C[Si](C)(C)[C@@H]1CCC[C@](Cl)([C@H](N)Nc2ccccc2)N1

conformer,shape,relative energy (kJ/mol)
1,C1-Si2-C5-C6 174°; C8-C9-C11-N12 -61°; C9-C11-N12-H38 -177°; C9-C11-N13-C14 -169°; C11-N13-C14-C15 -1°; Si2 on C5 equatorial; Cl10 on C9 axial; C11 on C9 equatorial,0.00
2,C1-Si2-C5-C6 57°; C8-C9-C11-N12 55°; C9-C11-N12-H38 -69°; C9-C11-N13-C14 -153°; C11-N13-C14-C15 -25°; Si2 on C5 equatorial; Cl10 on C9 axial; C11 on C9 equatorial; hydrogen bond N13-H···N20 2.26 Å,0.15
3,C1-Si2-C5-C6 -71°; C8-C9-C11-N12 -177°; C9-C11-N12-H38 -52°; C9-C11-N13-C14 -169°; C11-N13-C14-C15 19°; Si2 on C5 equatorial; Cl10 on C9 axial; C11 on C9 equatorial,1.08
4,C1-Si2-C5-C6 54°; C8-C9-C11-N12 -63°; C9-C11-N12-H38 -50°; C9-C11-N13-C14 -164°; C11-N13-C14-C15 160°; Si2 on C5 equatorial; Cl10 on C9 axial; C11 on C9 equatorial,2.45
5,C1-Si2-C5-C6 173°; C8-C9-C11-N12 52°; C9-C11-N12-H38 82°; C9-C11-N13-C14 -150°; C11-N13-C14-C15 162°; Si2 on C5 equatorial; Cl10 on C9 axial; C11 on C9 equatorial,6.39

### COc1ccc([C@@](N)(O)CCC#N)cc1

conformer,shape,relative energy (kJ/mol)
1,C1-O2-C3-C4 0°; C5-C6-C7-N8 20°; C6-C7-N8-H21 55°; C6-C7-O9-H23 -51°; C6-C7-C10-C11 59°,0.00
2,C1-O2-C3-C4 176°; C5-C6-C7-N8 20°; C6-C7-N8-H21 53°; C6-C7-O9-H23 -50°; C6-C7-C10-C11 56°,3.31
3,C1-O2-C3-C4 0°; C5-C6-C7-N8 30°; C6-C7-N8-H21 178°; C6-C7-O9-H23 -57°; C6-C7-C10-C11 -164°,3.67
4,C1-O2-C3-C4 0°; C5-C6-C7-N8 -151°; C6-C7-N8-H21 178°; C6-C7-O9-H23 -58°; C6-C7-C10-C11 -164°,4.10
5,C1-O2-C3-C4 0°; C5-C6-C7-N8 -120°; C6-C7-N8-H21 -153°; C6-C7-O9-H23 -88°; C6-C7-C10-C11 -63°,4.66